## Reaction enthalpies from bond strengths (calculated, isolated molecules, 298.15 K, bond dissociation enthalpies in kcal/mol, machine-learned potential, ±0.5 kcal/mol)

CCCC#CCC(C)(C)C + Br (hydrogen bromide) -> CC(C)(C)Br + CC#CCCC; broken C-C in CCCC#CCC(C)(C)C 76.8, Br-H in Br (hydrogen bromide) 87.2; formed C-Br in CC(C)(C)Br 71.1, C-H in CC#CCCC 90.7; ΔH 164.0 - 161.8 = 2.2 kcal/mol